Conformers of O=C(O)Cc1ccc(-c2ccco2)o1, calculated (isolated molecules, atoms numbered as in the SMILES, hydrogens last, ±0.4 kJ/mol)

| conformer | shape | relative energy (kJ/mol) |
| --- | --- | --- |
| 1 | O1-C2-O3-H15 0°; O1-C2-C4-C5 11°; C2-C4-C5-C6 -106°; C7-C8-C9-C10 -178° | 0.00 |
| 2 | O1-C2-O3-H15 0°; O1-C2-C4-C5 -2°; C2-C4-C5-C6 3°; C7-C8-C9-C10 -178° | 0.20 |
| 3 | O1-C2-O3-H15 1°; O1-C2-C4-C5 -130°; C2-C4-C5-C6 -120°; C7-C8-C9-C10 -179° | 0.61 |